Conformers of CC(C)(C)NNc1nnc2c(n1)[C@H](O)CC[C@@H]2F (computed, gas phase, atoms numbered as in the SMILES, hydrogens last, ±0.004 eV)

conformer: shape | ΔE (eV)
1: C1-C2-N5-N6 -69°; C2-N5-N6-C7 -107°; N5-N6-C7-N8 14°; C11-C13-O14-H31 55° | 0.000
2: C1-C2-N5-N6 175°; C2-N5-N6-C7 -108°; N5-N6-C7-N8 -165°; C11-C13-O14-H31 54° | 0.034
3: C1-C2-N5-N6 -68°; C2-N5-N6-C7 -108°; N5-N6-C7-N8 -164°; C11-C13-O14-H31 -60° | 0.066
4: C1-C2-N5-N6 174°; C2-N5-N6-C7 125°; N5-N6-C7-N8 164°; C11-C13-O14-H31 52° | 0.130